Conformers (calculated, isolated molecules, atoms numbered as in the SMILES, hydrogens last, ±0.004 eV)

CN(c1ccc(S(C)(=O)=O)cc1)[C@@H]1C[C@@H]2CCC[C@@H]2C1:

| conformer | shape | energy above the lowest (eV) |
| --- | --- | --- |
| 1 | C1-N2-C3-C4 -166°; C5-C6-S7-C8 -89°; C1-N2-C13-C14 76° | 0.000 |
| 2 | C1-N2-C3-C4 9°; C5-C6-S7-C8 -87°; C1-N2-C13-C14 76° | 0.001 |
| 3 | C1-N2-C3-C4 -119°; C5-C6-S7-C8 -90°; C1-N2-C13-C14 -47° | 0.080 |
| 4 | C1-N2-C3-C4 61°; C5-C6-S7-C8 -85°; C1-N2-C13-C14 -47° | 0.084 |

CN(c1ccc(S(N)(=O)=O)cc1)[C@H]1Cc2scnc2N1:

| conformer | shape | energy above the lowest (eV) |
| --- | --- | --- |
| 1 | C1-N2-C3-C4 -170°; C5-C6-S7-N8 77°; C6-S7-N8-H26 -127°; C1-N2-C13-C14 -54° | 0.000 |
| 2 | C1-N2-C3-C4 -169°; C5-C6-S7-N8 -84°; C6-S7-N8-H26 -111°; C1-N2-C13-C14 -54° | 0.002 |
| 3 | C1-N2-C3-C4 -169°; C5-C6-S7-N8 -80°; C6-S7-N8-H26 126°; C1-N2-C13-C14 -55° | 0.002 |
| 4 | C1-N2-C3-C4 168°; C5-C6-S7-N8 -97°; C6-S7-N8-H26 -124°; C1-N2-C13-C14 -75° | 0.008 |
| 5 | C1-N2-C3-C4 13°; C5-C6-S7-N8 -94°; C6-S7-N8-H26 112°; C1-N2-C13-C14 -41° | 0.019 |